Calculated positions (Å) and forces (eV/Å, ±0.009), a distorted molecule. Atoms in the order of the SMILES, hydrogens last

CC(C)(C)CC[C@@H](Cl)c1ccc(F)cc1:

Energy above the relaxed shape: 0.619 eV

C1: at (0.400, -3.078, -0.652); force (-0.782, 0.192, 0.749)
C2: at (0.891, -2.026, 0.363); force (0.526, -0.775, -0.407)
C3: at (1.110, -2.727, 1.733); force (1.002, -0.035, -1.109)
C4: at (2.209, -1.458, -0.193); force (0.773, -0.167, 2.518)
C5: at (-0.143, -0.919, 0.468); force (-0.276, -0.229, 0.326)
C6: at (0.198, 0.207, 1.444); force (-1.758, -0.107, 0.081)
C7: at (-0.950, 1.258, 1.392); force (2.758, 0.511, 0.679)
Cl8: at (-0.579, 2.478, 2.713); force (-0.207, -0.165, -0.123)
C9: at (-1.044, 1.968, 0.110); force (-1.131, 0.204, -1.761)
C10: at (-2.227, 1.868, -0.658); force (-1.377, -2.727, 4.180)
C11: at (-2.394, 2.386, -1.861); force (-0.685, 2.026, -3.920)
C12: at (-1.312, 3.121, -2.388); force (-0.828, -0.469, -0.133)
F13: at (-1.455, 3.675, -3.598); force (0.035, 0.108, -0.093)
C14: at (-0.124, 3.268, -1.709); force (-0.233, 0.989, -1.832)
C15: at (-0.026, 2.683, -0.492); force (2.275, -0.289, 2.731)
H16: at (1.107, -3.878, -0.801); force (0.312, -0.320, 0.245)
H17: at (0.265, -2.631, -1.623); force (-0.257, 0.301, -0.385)
H18: at (-0.566, -3.505, -0.312); force (0.467, 0.125, -0.289)
H19: at (1.551, -2.038, 2.455); force (-0.134, -0.093, 0.056)
H20: at (0.171, -3.123, 2.101); force (-0.099, -0.083, 0.158)
H21: at (1.839, -3.562, 1.578); force (-0.639, 0.544, 0.266)
H22: at (2.663, -0.794, 0.584); force (-0.315, -0.210, -0.705)
H23: at (2.958, -2.238, -0.315); force (-0.112, -0.244, -0.171)
H24: at (2.127, -0.923, -1.103); force (-0.373, 0.536, -0.916)
H25: at (-0.290, -0.512, -0.530); force (-0.029, 0.203, -0.134)
H26: at (-1.110, -1.372, 0.753); force (0.256, 0.169, 0.001)
H27: at (0.272, -0.127, 2.477); force (-0.155, -0.276, 0.020)
H28: at (1.136, 0.657, 1.236); force (0.733, 0.612, -0.464)
H29: at (-1.860, 0.819, 1.671); force (-1.261, -0.567, 0.309)
H30: at (-3.091, 1.276, -0.194); force (1.286, 0.904, -0.687)
H31: at (-3.356, 2.339, -2.468); force (1.467, -0.069, 1.000)
H32: at (0.667, 3.875, -2.162); force (-0.273, -0.381, 0.314)
H33: at (0.933, 2.828, 0.070); force (-0.969, -0.218, -0.501)